Geometry of C1C[C@@H]([C@H]2CO2)O1, C5H8O2 (computed, isolated molecules, Å, at the energy minimum):

15
C5H8O2
C 0.2625 -0.7105 -1.8194
C -0.7904 -0.7034 -0.7065
C -0.2531 0.7007 -0.3993
C 0.5417 0.8572 0.8585
C 0.1124 0.2470 2.1134
O 1.1900 -0.3124 1.3579
O 0.6071 0.6703 -1.5601
H -0.1039 -0.8448 -2.8354
H 1.1118 -1.3675 -1.6358
H -1.8173 -0.7106 -1.0578
H -0.6491 -1.4410 0.0771
H -0.9754 1.5169 -0.4732
H 1.1561 1.7501 0.8991
H 0.3978 0.7009 3.0528
H -0.7899 -0.3530 2.1289

Rotational constants (GHz): 6.016, 2.049, 1.952